**Geometry and vibrations of CO[C@H]1N[C@]2(F)C[C@@](CSC)(P(C)C)[C@H](C)[C@@]23CCN[C@@H]13, C15H28FN2OPS (computed, isolated molecules, Å, at the energy minimum)**

49
CO[C@H]1N[C@]2(F)C[C@@](CSC)(P(C)C)[C@H](C)[C@@]23CCN[C@@H]13 C15H28FN2OPS
C 1.344 0.662 -2.096
H 0.722 -3.192 -0.393
C -0.801 0.099 1.224
C 1.089 1.224 -4.363
H 2.165 3.173 2.008
H 1.137 -1.403 2.803
C 0.148 -1.091 0.909
C -0.681 -0.139 -1.186
H 1.827 -3.499 -2.495
C -3.008 1.098 2.737
O 1.422 0.216 -3.437
P -1.769 -0.259 2.791
H -3.711 0.954 3.557
C 0.387 -2.517 -1.182
H 0.960 -2.127 -3.225
H -3.500 -1.441 1.440
H -2.508 2.053 2.890
H -0.608 -2.819 -1.502
H 1.294 0.830 -5.354
H -0.721 2.257 1.133
N 0.038 1.002 -1.618
C 1.346 3.331 2.708
C 1.398 -1.224 1.761
C 1.407 -2.512 -2.305
H 0.638 4.044 2.288
H -3.515 -1.852 3.157
H 0.030 1.489 -4.307
H 1.744 3.732 3.637
S 0.530 1.773 3.101
C -1.653 0.154 -0.058
H 1.692 2.124 -4.201
F -1.392 -0.716 -2.259
H -3.565 1.119 1.800
C -2.868 -1.651 2.302
H 3.062 -1.299 -2.496
H -2.167 1.104 -0.201
H 0.806 1.486 0.747
H 2.013 -0.326 1.735
H -0.448 -1.994 1.074
N 2.441 -1.620 -1.766
H 2.354 -0.079 -0.351
C 0.405 -1.084 -0.626
H 2.003 -2.059 1.404
C 1.746 -0.499 -1.151
C -0.056 1.436 1.412
H 2.001 1.535 -1.998
H -2.290 -2.555 2.115
H -2.397 -0.642 -0.057
H -0.491 1.707 -2.107

Harmonic vibrations (cm^-1): 37, 39, 46, 67, 80, 93, 108, 128, 142, 167, 168, 189, 191, 203, 211, 219, 223, 232, 240, 253, 260, 264, 279, 289, 310, 324, 339, 363, 405, 444, 460, 474, 500, 537, 561, 598, 620, 642, 678, 681, 702, 725, 728, 739, 790, 801, 814, 825, 846, 870, 886, 898, 912, 926, 952, 958, 963, 967, 975, 987, 998, 1011, 1023, 1040, 1051, 1074, 1084, 1113, 1130, 1144, 1147, 1160, 1172, 1177, 1184, 1201, 1212, 1224, 1238, 1253, 1278, 1283, 1287, 1302, 1314, 1321, 1331, 1341, 1351, 1355, 1359, 1368, 1381, 1384, 1412, 1421, 1457, 1464, 1467, 1471, 1473, 1475, 1479, 1480, 1482, 1484, 1489, 1491, 1499, 1501, 1506, 1522, 1530, 2993, 2997, 3012, 3026, 3027, 3030, 3032, 3037, 3038, 3051, 3056, 3059, 3078, 3093, 3096, 3109, 3111, 3112, 3112, 3116, 3125, 3126, 3127, 3129, 3140, 3142, 3537, 3592
Zero-point energy: 265.7 kcal/mol
Entropy at 298.15 K (vibrations below 60 cm^-1 counted as 60): 661.4 J/(mol K)
Rotational constants (GHz): 0.412, 0.198, 0.177